# Enthalpies of homolysis, computed (gas phase, 298.15 K, ±0.02 eV)

## Nc1ccc(COCOCCF)cc1

bond: radicals formed; enthalpy of homolysis (eV)
C-N: [NH2] + FCCOCOCc1cc[c]cc1; 4.530
C-C: Nc1cc[c]cc1 + [CH2]OCOCCF; 4.410
C-O: [CH2]c1ccc(N)cc1 + [O]COCCF; 3.155
C-O: Nc1ccc(C[O])cc1 + [CH2]OCCF; 3.911
C-O: [CH2]OCc1ccc(N)cc1 + [O]CCF; 3.924
C-O: Nc1ccc(COC[O])cc1 + [CH2]CF; 3.705
C-C: [CH2]OCOCc1ccc(N)cc1 + [CH2]F; 3.917
C-F: [CH2]COCOCc1ccc(N)cc1 + [F]; 4.900
N-H: [NH]c1ccc(COCOCCF)cc1 + [H]; 3.948
C-H: Nc1[c]cc(COCOCCF)cc1 + [H]; 4.911
C-H: Nc1c[c]c(COCOCCF)cc1 + [H]; 4.898
C-H: Nc1ccc([CH]OCOCCF)cc1 + [H]; 3.702
C-H: Nc1ccc(CO[CH]OCCF)cc1 + [H]; 4.255
C-H: Nc1ccc(COCO[CH]CF)cc1 + [H]; 4.096
C-H: Nc1ccc(COCOC[CH]F)cc1 + [H]; 4.352

## CC(=O)CCCC(O)Cl

C-C: [CH3] + O=[C]CCCC(O)Cl; 3.706
C-C: C[C]=O + [CH2]CCC(O)Cl; 3.658
C-C: [CH2]C(C)=O + [CH2]CC(O)Cl; 3.688
C-C: [CH2]CC(C)=O + [CH2]C(O)Cl; 3.937
C-C: [CH2]CCC(C)=O + O[CH]Cl; 3.871
C-O: CC(=O)CCC[CH]Cl + [OH]; 4.189
C-Cl: CC(=O)CCC[CH]O + [Cl]; 3.581
C-H: [CH2]C(=O)CCCC(O)Cl + [H]; 4.176
C-H: CC(=O)[CH]CCC(O)Cl + [H]; 3.855
C-H: CC(=O)C[CH]CC(O)Cl + [H]; 4.236
C-H: CC(=O)CC[CH]C(O)Cl + [H]; 4.123
C-H: CC(=O)CCC[C](O)Cl + [H]; 4.082
O-H: CC(=O)CCCC([O])Cl + [H]; 4.559